## Heats of reaction (computed, isolated molecules, 298.15 K, ±3 kJ/mol)

reaction	type	ΔH (kJ/mol)
CC(=O)CC1CC(=O)NC1=O + C#N = CC(O)(C#N)CC1CC(=O)NC1=O	addition of hydrogen cyanide to the carbonyl group	-48
CC(=O)CC1CC(=O)NC1=O + CO = COC(C)(O)CC1CC(=O)NC1=O	addition of methanol to the carbonyl group	-40
CC(=O)CC1CC(=O)NC1=O + O = CC(O)(O)CC1CC(=O)NC1=O	hydration of the carbonyl group	-28
CC(=O)CC1CC(=O)NC1=O + C = CC=O + CCC1CC(=O)NC1=O	exchange of groups with methane	44
CC(=O)NC1C(=O)NC(=O)C1S + ClCl = CC(=O)NC1(Cl)C(=O)NC(=O)C1S + Cl	chlorination of a saturated carbon	-109
CC(=O)NC1C(=O)NC(=O)C1S + O = CC(=O)O + NC1C(=O)NC(=O)C1S	hydrolysis of the C(=O)-N bond	21
CC(=O)NC1C(=O)NC(=O)C1S + ClCl = CC(=O)NC1C(=O)NC(=O)C1(S)Cl + Cl	chlorination of a saturated carbon	-106
CC(=O)NC1C(=O)NC(=O)C1S + C = CC + O=CNC1C(=O)NC(=O)C1S	exchange of groups with methane	41
CC(=O)OC1C(=O)NC(=O)C1CF + O = CC(=O)O + O=C1NC(=O)C(CF)C1O	hydrolysis of the C(=O)-O bond	4
CC(=O)OC1C(=O)NC(=O)C1CF + C = CC + O=COC1C(=O)NC(=O)C1CF	exchange of groups with methane	44
CC(=O)OC1C(=O)NC(=O)C1CF + ClCl = CC(=O)OC1C(=O)NC(=O)C1(Cl)CF + Cl	chlorination of a saturated carbon	-105
CC(=O)OC1C(=O)NC(=O)C1CF + ClCl = CC(=O)OC1(Cl)C(=O)NC(=O)C1CF + Cl	chlorination of a saturated carbon	-103
CC(=O)OC1C(=O)NC(=O)C1[N+](=O)[O-] + ClCl = O=C(CCl)OC1C(=O)NC(=O)C1[N+](=O)[O-] + Cl	chlorination of a saturated carbon	-90
CC(=O)OC1C(=O)NC(=O)C1[N+](=O)[O-] + ClCl = CC(=O)OC1C(=O)NC(=O)C1(Cl)[N+](=O)[O-] + Cl	chlorination of a saturated carbon	-88
CC(=O)OC1C(=O)NC(=O)C1[N+](=O)[O-] + C = CC + O=COC1C(=O)NC(=O)C1[N+](=O)[O-]	exchange of groups with methane	48
CC(=O)OC1C(=O)NC(=O)C1[N+](=O)[O-] + O = CC(=O)O + O=C1NC(=O)C([N+](=O)[O-])C1O	hydrolysis of the C(=O)-O bond	9
CC(=O)OC1C(=O)NC(=O)C1c1ccncc1 + O[N+](=O)[O-] = CC(=O)OC1C(=O)NC(=O)C1c1ccncc1[N+](=O)[O-] + O	nitration of the aromatic ring with nitric acid	-115
CC(=O)OC1C(=O)NC(=O)C1c1ccncc1 + ClCl = CC(=O)OC1C(=O)NC(=O)C1c1ccnc(Cl)c1 + Cl	chlorination of the aromatic ring	-128
CC(=O)OC1C(=O)NC(=O)C1c1ccncc1 + C = CC + O=COC1C(=O)NC(=O)C1c1ccncc1	exchange of groups with methane	47
CC(=O)OC1C(=O)NC(=O)C1c1ccncc1 + ClCl = O=C(CCl)OC1C(=O)NC(=O)C1c1ccncc1 + Cl	chlorination of a saturated carbon	-94
CC(C)(C)C1C(=O)NC(=O)C1C1CC1 + ClCl = CC(C)(C)C1C(=O)NC(=O)C1C1(Cl)CC1 + Cl	chlorination of a saturated carbon	-126
CC(C)(C)C1C(=O)NC(=O)C1C1CC1 + C = CC(C)C + CC1C(=O)NC(=O)C1C1CC1	exchange of groups with methane	18
CC(C)(C)C1C(=O)NC(=O)C1C1CC1 + ClCl = CC(C)(C)C1(Cl)C(=O)NC(=O)C1C1CC1 + Cl	chlorination of a saturated carbon	-105
CC(C)(C)C1C(=O)NC(=O)C1C1CC1 + C = CC + CC(C)C1C(=O)NC(=O)C1C1CC1	exchange of groups with methane	18
CC(C)(C)C1CC(=O)NC1=O + C = CC + CC(C)C1CC(=O)NC1=O	exchange of groups with methane	17
CC(C)(C)C1CC(=O)NC1=O + ClCl = CC(C)(CCl)C1CC(=O)NC1=O + Cl	chlorination of a saturated carbon	-121
CC(C)(C)C1CC(=O)NC1=O + C = CC(C)C + CC1CC(=O)NC1=O	exchange of groups with methane	17
CC(C)(C)C1CC(=O)NC1=O + ClCl = CC(C)(C)C1C(=O)NC(=O)C1Cl + Cl	chlorination of a saturated carbon	-105
CC(C)C1CC(=O)NC1=O + ClCl = CC(C)(Cl)C1CC(=O)NC1=O + Cl	chlorination of a saturated carbon	-134
CC(C)C1CC(=O)NC1=O + ClCl = CC(C)C1(Cl)CC(=O)NC1=O + Cl	chlorination of a saturated carbon	-116
CC(C)C1CC(=O)NC1=O + C = CC1CC(=O)NC1=O + CCC	exchange of groups with methane	19